## Calculated reaction enthalpies from bond strengths (isolated molecules, 298.15 K, bond dissociation enthalpies in kJ/mol, from a machine-learned potential, ±3 kJ/mol)

NC(CCc1ccccc1)C[N+](=O)[O-] + ClCl (chlorine) → Cl (hydrogen chloride) + NC(Cl)(CCc1ccccc1)C[N+](=O)[O-]: ΔH -143 kJ/mol
  broken: H-C in NC(CCc1ccccc1)C[N+](=O)[O-] 368, Cl-Cl in ClCl (chlorine) 242
  formed: H-Cl in Cl (hydrogen chloride) 431, C-Cl in NC(Cl)(CCc1ccccc1)C[N+](=O)[O-] 322